**Proton affinities of O=C(O)c1cccc(C=CCF)c1 (computed, isolated molecules, 298.15 K, ±0.02 eV)**

{"ion_formed": "OC(=[OH+])c1cccc(C=CCF)c1", "atom": "O", "proton_affinity_ev": 8.601}